Relaxed molecules, calculated positions (Å). Atoms in no particular order

atom x y z
H1 -2.71 -2.84 -2.00
C2 3.58 2.19 1.92
H3 3.38 1.36 -0.61
C4 2.44 1.35 -0.08
P5 -1.05 -1.35 -1.18
H6 -2.05 0.54 -0.06
H7 -0.77 -3.30 0.16
H8 -2.97 -1.19 -2.59
H9 1.15 2.05 2.99
N10 4.55 2.55 2.46
H11 -1.58 -2.02 1.09
H12 0.17 -1.93 0.79
C13 0.03 1.31 1.31
C14 2.39 1.75 1.26
H15 1.32 0.58 -1.73
C16 0.06 0.90 -0.02
C17 1.28 0.92 -0.71
O18 0.00 -1.59 -2.19
H19 -0.91 1.29 1.85
H20 -1.36 0.94 -1.63
C21 -0.79 -2.23 0.37
C22 -1.18 0.40 -0.70
C23 1.18 1.73 1.95
C24 -2.71 -1.79 -1.71
H25 -3.44 -1.62 -0.93

Bonds of each atom but hydrogen, with their lengths:
C2: N10 1.17, C14 1.43
C4: H3 1.08, C14 1.40, C17 1.39
P5: O18 1.48, C21 1.80, C22 1.82, C24 1.80
N10: C2 1.17
C13: C16 1.39, H19 1.08, C23 1.38
C14: C2 1.43, C4 1.40, C23 1.39
C16: C13 1.39, C17 1.40, C22 1.50
C17: C4 1.39, H15 1.08, C16 1.40
O18: P5 1.48
C21: P5 1.80, H7 1.09, H11 1.09, H12 1.09
C22: P5 1.82, H6 1.09, C16 1.50, H20 1.09
C23: H9 1.09, C13 1.38, C14 1.39
C24: H1 1.09, P5 1.80, H8 1.10, H25 1.08

Double bond: P5=O18
Triple bond: C2#N10
Aromatic bonds: C4:C14, C4:C17, C13:C16, C13:C23, C14:C23, C16:C17

SMILES: CP(C)(=O)Cc1ccc(C#N)cc1

Atoms in the order of the SMILES: C24, P5, C21, O18, C22, C16, C13, C23, C14, C2, N10, C4, C17

atom x y z
O1 -1.23 -2.06 -0.34
C2 1.03 0.93 -0.26
H3 0.88 2.01 -0.18
C4 -1.19 0.62 0.94
H5 0.17 1.55 2.31
C6 0.92 -1.72 -1.23
C7 1.72 -0.87 -1.86
H8 -0.84 0.38 -1.14
H9 -2.94 0.76 -0.23
C10 -0.04 -1.31 -0.15
H11 -1.31 0.95 3.05
C12 -0.56 0.75 2.30
H13 0.40 -1.56 0.83
C14 -2.49 0.83 0.75
H15 -1.89 -1.68 0.24
H16 2.82 0.92 -1.48
C17 -0.30 0.20 -0.21
H18 2.37 -1.24 -2.65
H19 0.91 -2.77 -1.49
H20 1.64 0.63 0.59
H21 -3.14 1.10 1.57
C22 1.78 0.60 -1.55
H23 1.34 1.15 -2.39
H24 -0.03 -0.17 2.58

Bonds of each atom but hydrogen, with their lengths:
O1: C10 1.42, H15 0.96
C2: H3 1.09, C17 1.52, H20 1.09, C22 1.53
C4: C12 1.50, C14 1.33, C17 1.51
C6: C7 1.33, C10 1.50, H19 1.08
C7: C6 1.33, H18 1.09, C22 1.50
C10: O1 1.42, C6 1.50, H13 1.10, C17 1.53
C12: C4 1.50, H5 1.08, H11 1.08, H24 1.10
C14: C4 1.33, H9 1.08, H21 1.08
C17: C2 1.52, C4 1.51, H8 1.09, C10 1.53
C22: C2 1.53, C7 1.50, H16 1.09, H23 1.10

Double bonds: C4=C14, C6=C7

SMILES: C=C(C)[C@H]1CCC=C[C@@H]1O

Atoms in the order of the SMILES: C14, C4, C12, C17, C2, C22, C7, C6, C10, O1

atom x y z
C1 2.21 -0.89 1.70
H2 -1.59 1.25 -1.68
H3 -0.61 1.15 -3.17
H4 1.84 0.02 2.17
H5 -2.93 1.82 1.67
F6 -1.75 4.09 1.35
H7 1.66 1.60 -0.16
C8 -1.42 0.70 -2.61
H9 0.63 3.80 0.39
C10 -1.93 1.75 1.27
H11 1.10 -0.12 -1.96
H12 -1.90 -0.39 1.10
C13 -1.35 0.53 0.96
H14 -0.24 -3.43 -0.74
C15 0.65 1.65 0.23
C16 0.18 -3.18 0.24
C17 0.09 2.88 0.54
C18 -1.20 2.91 1.05
H19 3.29 -0.93 1.79
H20 1.77 -1.75 2.20
C21 0.55 -0.84 -0.01
O22 -0.17 -1.86 0.62
C23 0.55 -0.96 -1.54
H24 1.26 -3.32 0.22
O25 1.93 -0.91 0.31
C26 -0.06 0.47 0.43
S27 -1.08 -1.04 -2.31
H28 1.08 -1.87 -1.82
H29 -0.25 -3.84 0.98
H30 -2.32 0.73 -3.22

Bonds of each atom but hydrogen, with their lengths:
C1: H4 1.09, H19 1.08, H20 1.09, O25 1.42
F6: C18 1.34
C8: H2 1.09, H3 1.08, S27 1.80, H30 1.09
C10: H5 1.08, C13 1.39, C18 1.39
C13: C10 1.39, H12 1.08, C26 1.40
C15: H7 1.08, C17 1.39, C26 1.39
C16: H14 1.10, O22 1.42, H24 1.09, H29 1.08
C17: H9 1.08, C15 1.39, C18 1.39
C18: F6 1.34, C10 1.39, C17 1.39
C21: O22 1.40, C23 1.53, O25 1.42, C26 1.51
O22: C16 1.42, C21 1.40
C23: H11 1.09, C21 1.53, S27 1.80, H28 1.09
O25: C1 1.42, C21 1.42
C26: C13 1.40, C15 1.39, C21 1.51
S27: C8 1.80, C23 1.80

Aromatic bonds: C10:C13, C10:C18, C13:C26, C15:C17, C15:C26, C17:C18

SMILES: COC(CSC)(OC)c1ccc(F)cc1

Atoms in the order of the SMILES: C16, O22, C21, C23, S27, C8, O25, C1, C26, C15, C17, C18, F6, C10, C13